Computed reaction enthalpies from bond strengths (gas phase, 298.15 K, bond dissociation enthalpies in kJ/mol, machine-learned potential, ±2 kJ/mol):

CC#CCCC#N + OO (hydrogen peroxide) -> N#CCO + CC#CCO; broken C-C in CC#CCCC#N 298.8, O-O in OO (hydrogen peroxide) 209.5; formed C-O in N#CCO 348.4, C-O in CC#CCO 337.3; ΔH 508.3 - 685.7 = -177.4 kJ/mol